Molecules in contact (computed, gas phase, best geometry found, against the relaxed molecules far apart, ±0.4 kJ/mol):

pair	interaction energy (kJ/mol)	closest contact
C=CCC(=C)C with formaldehyde, C=O	-15	H···O 2.71 Å
ClC[C@@H]1CS1 with acetaldehyde, CC=O	-21	H···O 2.41 Å
[C-]#[N+]CS with dimethyl ether, COC	-26	H···O 2.13 Å
acetonitrile, CC#N with acetonitrile, CC#N	-26	H···N 2.48 Å
N[C@@](O)(S)CF with formaldehyde, C=O	-26	H···O 1.86 Å
C/N=N/CC=O with dimethylamine, CNC	-28	H···H 2.49 Å
C=C(C)[SiH2]OC with c1cnc[nH]1	-30	O···H 1.99 Å
hydrosulfide, [SH-] with aniline, Nc1ccccc1	-71	S···H 2.25 Å